Relaxed molecules: calculated positions (Å); atoms in the order of the SMILES, hydrogens last

NC(=O)CO/C=C\OC(F)(F)F

18
NC(=O)CO/C=C\OC(F)(F)F
N 0.30 -0.58 -1.95
C 0.36 0.71 -2.35
O 0.98 1.10 -3.32
C -0.45 1.68 -1.51
O -0.91 1.13 -0.29
C 0.01 1.18 0.71
C 0.15 0.18 1.58
O -0.63 -0.96 1.44
C -0.24 -2.01 2.19
F -1.08 -3.00 1.95
F 0.99 -2.42 1.90
F -0.27 -1.73 3.49
H 0.79 -1.27 -2.49
H -0.26 -0.85 -1.16
H -1.33 1.97 -2.08
H 0.16 2.57 -1.34
H 0.60 2.08 0.81
H 0.81 0.23 2.43

C[S@@](=O)CCOO

15
C[S@@](=O)CCOO
C 0.34 -0.52 2.25
S -0.45 -0.84 0.67
O -1.75 -0.12 0.73
C 0.66 0.19 -0.31
C 0.42 -0.02 -1.80
O -0.95 -0.16 -2.11
O -1.60 1.07 -1.73
H 1.33 -0.96 2.26
H -0.29 -0.99 3.01
H 0.38 0.56 2.41
H 0.45 1.22 0.00
H 1.69 -0.06 -0.05
H 0.86 0.80 -2.37
H 0.85 -0.97 -2.12
H -1.94 0.80 -0.85

C=C[C@@H](CCl)OC(=O)COC(C)=O

24
C=C[C@@H](CCl)OC(=O)COC(C)=O
C 0.98 -2.11 1.01
C 1.33 -2.11 -0.27
C 1.06 -0.99 -1.23
C 0.08 -1.44 -2.29
Cl -0.10 -0.21 -3.58
O 0.47 0.14 -0.58
C 1.32 1.05 -0.10
O 2.52 0.99 -0.18
C 0.62 2.22 0.56
O -0.80 2.15 0.53
C -1.34 1.29 1.42
C -2.82 1.21 1.24
O -0.69 0.66 2.21
H 0.48 -1.27 1.47
H 1.21 -2.97 1.63
H 1.84 -2.96 -0.70
H 1.99 -0.67 -1.70
H -0.90 -1.60 -1.85
H 0.42 -2.35 -2.76
H 0.89 3.12 0.01
H 0.99 2.29 1.58
H -3.26 0.72 2.10
H -3.24 2.21 1.11
H -3.04 0.64 0.34

CC[C@@H]1N[C@@H]1c1ccncc1

23
CC[C@@H]1N[C@@H]1c1ccncc1
C -2.42 0.01 -0.85
C -1.87 -0.66 0.40
C -0.84 -1.70 0.07
N 0.14 -2.04 1.10
C 0.60 -1.36 -0.12
C 1.11 0.03 0.02
C 1.19 0.67 1.25
C 1.65 1.99 1.30
N 2.03 2.68 0.22
C 1.95 2.05 -0.95
C 1.50 0.75 -1.10
H -2.87 -0.72 -1.52
H -1.62 0.52 -1.39
H -3.17 0.75 -0.60
H -2.68 -1.14 0.96
H -1.43 0.07 1.07
H -1.19 -2.51 -0.56
H 0.39 -3.02 1.06
H 1.14 -1.95 -0.85
H 0.91 0.15 2.16
H 1.73 2.50 2.24
H 2.26 2.62 -1.82
H 1.47 0.30 -2.09

O=C(O)C/C=C/C=N\c1ccc([N+](=O)[O-])cc1

27
O=C(O)C/C=C/C=N\c1ccc([N+](=O)[O-])cc1
O -3.20 2.13 3.15
C -2.02 2.17 3.41
O -1.45 3.19 4.07
C -1.01 1.10 3.07
C -1.59 0.03 2.22
C -1.03 -0.40 1.08
C -1.64 -1.48 0.31
N -1.23 -1.96 -0.80
C -0.08 -1.42 -1.41
C -0.20 -0.33 -2.28
C 0.92 0.17 -2.93
C 2.14 -0.43 -2.71
N 3.33 0.10 -3.38
O 3.17 1.06 -4.13
O 4.40 -0.45 -3.17
C 2.29 -1.52 -1.86
C 1.16 -2.02 -1.21
H -2.15 3.83 4.26
H -0.15 1.57 2.60
H -0.66 0.69 4.02
H -2.52 -0.42 2.56
H -0.12 0.05 0.71
H -2.54 -1.92 0.72
H -1.17 0.11 -2.44
H 0.85 1.01 -3.60
H 3.26 -1.96 -1.71
H 1.24 -2.87 -0.55

C=C[C@@H](CC(=O)O)C[C@H](C=C)B(O)O

29
C=C[C@@H](CC(=O)O)C[C@H](C=C)B(O)O
C -2.78 1.92 0.82
C -2.16 0.75 1.00
C -0.76 0.46 0.57
C 0.12 0.16 1.79
C 0.07 1.26 2.81
O -0.30 1.14 3.95
O 0.50 2.43 2.30
C -0.74 -0.71 -0.42
C 0.65 -1.06 -0.97
C 1.30 0.11 -1.65
C 2.57 0.47 -1.50
B 0.61 -2.32 -1.94
O 1.52 -2.50 -2.94
O -0.34 -3.28 -1.74
H -3.80 2.07 1.14
H -2.27 2.75 0.34
H -2.69 -0.07 1.49
H -0.36 1.35 0.08
H 1.16 0.04 1.48
H -0.20 -0.76 2.28
H 0.41 3.08 3.02
H -1.17 -1.59 0.06
H -1.40 -0.46 -1.25
H 1.30 -1.38 -0.15
H 0.67 0.67 -2.33
H 3.23 -0.05 -0.82
H 2.99 1.31 -2.05
H 2.13 -1.76 -3.00
H -0.24 -4.01 -2.36